Reaction thermochemistry, computed (gas phase, 298.15 K, ±0.7 kcal/mol)

reaction,ΔH (kcal/mol)
CC(C)COC(=O)NCCN + chlorine (ClCl) -> CC(C)(Cl)COC(=O)NCCN + hydrogen chloride (Cl),-32.6
CC(C)COC(=O)NCCN + methane (C) -> ethylamine (CCN) + CNC(=O)OCC(C)C,6.0
NC1CCCCC1O + chlorine (ClCl) -> NC1CCC(Cl)CC1O + hydrogen chloride (Cl),-31.9
NC1CCCCC1O -> NC1C=CCCC1 + water (O),14.0
COP(=O)(CCCCC(F)(F)F)OC + methane (C) -> CCC(F)(F)F + CCCP(=O)(OC)OC,2.1
COP(=O)(CCCCC(F)(F)F)OC + chlorine (ClCl) -> COP(=O)(CCC(Cl)CC(F)(F)F)OC + hydrogen chloride (Cl),-29.7